Geometry (computed, isolated molecules, Å, at the energy minimum)

**C#CCCCCC=O, C7H10O**

18
C7H10O
C -3.031 -0.623 1.674
C -2.489 -0.031 0.775
C -1.802 0.690 -0.296
C -0.290 0.778 -0.073
C 0.377 -0.590 -0.069
C 1.881 -0.507 0.132
C 2.635 0.048 -1.044
O 2.139 0.326 -2.109
H -3.519 -1.144 2.459
H -2.000 0.191 -1.246
H -2.224 1.693 -0.372
H 0.139 1.391 -0.865
H -0.100 1.282 0.877
H 0.171 -1.094 -1.016
H -0.057 -1.200 0.724
H 2.137 0.101 1.006
H 2.313 -1.493 0.330
H 3.721 0.183 -0.887

Rotational constants (GHz): 5.483, 0.885, 0.804

**N#C[C@@H]1C[C@H](Cl)CCC1=O, C7H8ClNO**

18
C7H8ClNO
N 0.171 1.885 -3.303
C -0.026 1.191 -2.401
C -0.309 0.362 -1.233
C -0.427 1.222 0.041
C -0.705 0.337 1.244
Cl -0.853 1.359 2.702
C 0.390 -0.694 1.444
C 0.525 -1.573 0.196
C 0.748 -0.730 -1.037
O 1.676 -0.879 -1.790
H -1.264 -0.146 -1.401
H 0.506 1.764 0.200
H -1.220 1.957 -0.085
H -1.671 -0.156 1.133
H 0.171 -1.309 2.315
H 1.330 -0.173 1.638
H 1.352 -2.273 0.286
H -0.396 -2.145 0.052

Rotational constants (GHz): 1.908, 0.744, 0.564